# Reaction enthalpies from bond strengths (calculated, isolated molecules, 298.15 K, bond dissociation enthalpies in kJ/mol, ±2 kJ/mol)

NC(=O)c1cc(O)ncn1 + OO -> NC(=O)c1cc(O)nc(O)n1 + O; broken C-H in NC(=O)c1cc(O)ncn1 458.3, O-O in OO 209.5; formed C-O in NC(=O)c1cc(O)nc(O)n1 494.9, H-O in O 496.4; ΔH 667.8 - 991.3 = -323.5 kJ/mol

CC(C)(C)C=CCC1CC1 + O -> CC(C)(C)C=CCO + C1CC1; broken C-C in CC(C)(C)C=CCC1CC1 352.5, O-H in O 496.4; formed C-O in CC(C)(C)C=CCO 334.4, C-H in C1CC1 454.7; ΔH 848.9 - 789.1 = 59.8 kJ/mol